Geometry and vibrations, computed (gas phase, Å, at the energy minimum)

**Cc1ccoc1/C(S)=N\O, C6H7NO2S**

Vibrational wavenumbers, cm⁻¹: 50, 122, 146, 181, 226, 238, 249, 284, 305, 374, 407, 472, 558, 581, 617, 679, 694, 767, 870, 899, 909, 956, 987, 1023, 1062, 1078, 1134, 1206, 1268, 1293, 1378, 1420, 1442, 1495, 1496, 1537, 1637, 1667, 2705, 3050, 3119, 3141, 3256, 3290, 3837
Zero-point energy: 77.4 kcal/mol
Entropy at 298.15 K (vibrations below 60 cm^-1 counted as 60): 410.9 J/(mol K)
Rotational constants (GHz): 1.547, 1.053, 0.707

17
Cc1ccoc1/C(S)=N\O
C -1.1545 1.6486 1.5139
C -0.4561 -0.3383 0.7579
H 2.7978 1.6527 -2.1773
H -0.9942 -2.2800 0.0454
O -0.0171 -0.9775 -2.1348
N 1.0648 -0.0808 -2.1180
H -1.5755 2.5159 1.9873
H 0.7360 -2.0151 0.1738
S 2.2606 1.9533 -0.9887
C 1.0263 0.7002 -1.1001
C -0.2196 -1.8059 0.6468
H -0.2262 -2.2598 1.6363
O -0.3356 1.8887 0.4639
C 0.0723 0.6663 0.0008
H 0.1262 -1.4328 -2.9678
H -1.8400 -0.1533 2.5195
C -1.2653 0.3177 1.7411

**c1cncc(Oc2cccc3c2CCCCC3)c1, C16H17NO**

Vibrational wavenumbers, cm⁻¹: 26, 46, 55, 107, 112, 179, 215, 241, 266, 288, 320, 338, 373, 400, 419, 473, 483, 502, 512, 546, 575, 578, 622, 661, 689, 720, 754, 784, 801, 814, 818, 841, 848, 877, 909, 919, 921, 949, 958, 982, 986, 994, 1015, 1034, 1050, 1061, 1092, 1102, 1119, 1124, 1163, 1177, 1200, 1216, 1223, 1232, 1255, 1264, 1273, 1287, 1289, 1310, 1335, 1361, 1370, 1374, 1381, 1395, 1402, 1458, 1485, 1488, 1488, 1497, 1501, 1507, 1509, 1515, 1623, 1624, 1638, 1652, 3011, 3018, 3022, 3026, 3032, 3065, 3073, 3078, 3082, 3112, 3176, 3180, 3186, 3196, 3198, 3210, 3212
Zero-point energy: 185.7 kcal/mol
Entropy at 298.15 K (vibrations below 60 cm^-1 counted as 60): 499.2 J/(mol K)
Rotational constants (GHz): 0.697, 0.325, 0.259

35
c1cncc(Oc2cccc3c2CCCCC3)c1
H -1.1868 0.9542 3.9713
C 2.2574 -0.2963 -2.0995
C 0.8182 1.8277 -2.2621
N -3.3927 0.0852 0.9099
H -4.8645 1.2377 1.7612
C -3.1057 1.2092 3.0055
H 2.0345 1.4971 0.0979
C 1.1678 -3.2141 0.0695
C 1.6762 -1.0710 -0.9470
C 1.7151 -2.4639 -0.9647
H 1.2100 -4.2935 0.0415
H 3.0306 0.3890 -1.7383
O -0.0535 -0.5681 2.2561
C 0.5621 -2.5693 1.1373
H 1.6310 0.7092 -3.8869
H 2.1845 -2.9656 -1.8006
C 1.0196 1.0981 0.1891
H -0.1317 2.7360 -0.5799
H -0.7911 1.1661 -0.9837
C 0.5229 -1.1827 1.1501
H -1.7961 -1.0278 0.2255
C -1.8160 0.7207 3.1244
H -3.5276 1.8473 3.7681
H 2.7549 -1.0029 -2.7641
C 1.2186 0.5008 -2.8977
C -2.1492 -0.3901 1.0247
C 0.1419 1.7287 -0.8996
C -3.8549 0.8690 1.8831
H 0.1519 2.3569 -2.9464
C -1.3271 -0.0938 2.1097
H 0.1196 -3.1155 1.9577
C 1.0752 -0.4045 0.1325
H 1.7147 2.4484 -2.1619
H 0.3334 -0.1220 -3.0514
H 0.6567 1.3999 1.1692

**CC(C)(C)[C@H]1C[C@H](NN)OC[C@H]1C#C[C@@H]1CCSC1, C15H26N2OS**

Vibrational wavenumbers, cm⁻¹: 11, 26, 39, 63, 84, 91, 106, 118, 125, 162, 211, 224, 231, 251, 265, 284, 293, 313, 326, 336, 345, 348, 378, 395, 420, 447, 450, 473, 488, 502, 513, 607, 630, 664, 681, 702, 753, 768, 797, 821, 834, 858, 893, 899, 904, 942, 948, 954, 959, 966, 972, 996, 1004, 1032, 1044, 1050, 1070, 1074, 1082, 1106, 1106, 1128, 1159, 1176, 1191, 1195, 1229, 1234, 1243, 1250, 1258, 1278, 1293, 1298, 1302, 1310, 1322, 1334, 1339, 1346, 1365, 1376, 1383, 1397, 1401, 1403, 1407, 1420, 1430, 1478, 1486, 1489, 1496, 1496, 1497, 1507, 1508, 1513, 1514, 1518, 1527, 1683, 2303, 2984, 2991, 3020, 3027, 3035, 3036, 3050, 3054, 3060, 3064, 3068, 3082, 3094, 3101, 3103, 3106, 3108, 3110, 3113, 3116, 3128, 3130, 3134, 3453, 3547, 3564
Zero-point energy: 250.5 kcal/mol
Entropy at 298.15 K (vibrations below 60 cm^-1 counted as 60): 610.6 J/(mol K)
Rotational constants (GHz): 0.537, 0.167, 0.142

45
CC(C)(C)[C@H]1C[C@H](NN)OC[C@H]1C#C[C@@H]1CCSC1
C -0.3785 -0.2583 -1.2926
H -4.4026 -0.1944 1.7229
C 3.0654 1.5465 -1.3232
C -0.6292 -1.6683 -1.8378
H 1.4945 -0.1719 -2.2454
H -3.9036 1.4901 1.5301
C -2.3461 0.2360 2.3070
H 0.7235 -4.2587 -2.4747
H -5.1761 1.5909 3.5739
H 1.9564 2.6177 0.9212
H 1.6013 -3.3130 -0.1381
N 2.1004 -2.8608 -2.0728
H -0.2517 2.4335 -1.0408
H -1.6952 -1.8809 -1.8715
N 1.6959 -4.0739 -2.7035
H 3.4541 2.5229 -1.0317
H 3.0942 1.4833 -2.4124
H 2.0171 -2.1267 -2.7613
C 1.7371 -1.1679 -0.3555
H 0.6620 1.4380 1.1481
C 1.3626 -2.5482 -0.8764
H 1.3433 -1.0817 0.6575
C -3.8232 0.6115 2.1720
H -0.2321 -1.7240 -2.8593
H -4.5542 0.0303 4.1287
C -4.3086 0.9361 3.5775
H 2.2500 -4.8189 -2.3035
S -2.9226 1.7834 4.4159
H 1.1850 3.4258 -1.2770
H -0.7979 0.4403 -2.0203
H 2.3530 0.9282 1.2094
H 0.6922 2.2915 -2.5333
C 0.7578 2.4380 -1.4530
H -1.5439 2.2368 2.4771
C -1.7165 1.3729 3.1173
C -1.6698 0.0419 1.0272
C 1.6367 1.3701 -0.8019
H -2.2761 -0.6843 2.8932
H -0.7762 1.0777 3.5763
C 1.1486 -0.0452 -1.2112
O -0.0574 -2.6719 -1.0242
C 1.6467 1.5925 0.7117
H 3.7383 0.7890 -0.9218
C -1.0780 -0.0736 -0.0196
H 2.8232 -1.1020 -0.3041

**CC(=O)O/C=C/Cc1ccco1, C9H10O3**

Vibrational wavenumbers, cm⁻¹: 23, 39, 45, 72, 92, 133, 157, 267, 295, 316, 356, 444, 522, 597, 611, 650, 654, 732, 749, 816, 843, 876, 897, 906, 925, 956, 966, 1013, 1029, 1071, 1088, 1111, 1145, 1178, 1208, 1245, 1267, 1282, 1298, 1326, 1365, 1411, 1425, 1473, 1480, 1487, 1551, 1642, 1731, 1817, 3043, 3067, 3092, 3142, 3180, 3185, 3226, 3257, 3269, 3293
Zero-point energy: 109.1 kcal/mol
Entropy at 298.15 K (vibrations below 60 cm^-1 counted as 60): 460.9 J/(mol K)
Rotational constants (GHz): 2.797, 0.334, 0.324

22
CC(=O)O/C=C/Cc1ccco1
H -0.7162 -1.2636 -1.6823
C 2.3366 -3.4834 0.2837
C 1.2653 -3.2410 1.0742
O -0.8585 2.1960 0.2245
C 0.2607 0.4099 -0.7958
H -2.8218 4.4563 1.5376
H 3.1367 -4.1715 0.4879
C -0.8801 0.9737 -0.4202
H 1.1992 0.9067 -0.5856
H -1.2810 3.8566 2.2000
H -1.2887 4.7064 0.6626
H -1.8620 0.5516 -0.5707
O 0.4514 -2.3101 0.5067
C -2.0598 2.7256 0.5819
O -3.1150 2.2026 0.3522
H 0.9474 -3.6247 2.0253
C -1.8576 4.0269 1.2931
C 2.1769 -2.6393 -0.8640
H 0.8141 -0.8423 -2.4384
H 2.8296 -2.5583 -1.7151
C 1.0209 -1.9531 -0.6784
C 0.3017 -0.9250 -1.4792

**CC(=O)O/C=C\Cc1ccco1, C9H10O3**

Vibrational wavenumbers, cm⁻¹: 17, 29, 38, 66, 104, 144, 180, 228, 266, 375, 409, 494, 589, 596, 611, 641, 654, 713, 744, 794, 817, 876, 898, 917, 956, 961, 966, 1000, 1028, 1056, 1071, 1103, 1122, 1164, 1218, 1234, 1255, 1262, 1279, 1341, 1403, 1415, 1433, 1480, 1488, 1490, 1551, 1640, 1732, 1819, 3044, 3067, 3091, 3144, 3185, 3192, 3242, 3259, 3270, 3293
Zero-point energy: 109.3 kcal/mol
Entropy at 298.15 K (vibrations below 60 cm^-1 counted as 60): 457.9 J/(mol K)
Rotational constants (GHz): 2.328, 0.372, 0.366

22
CC(=O)O/C=C\Cc1ccco1
C -0.1709 -1.1493 -0.9239
O 0.3027 1.6963 -0.9289
H -1.4254 3.3523 -0.1642
H -0.9622 -0.4089 -1.0421
H -0.2663 -1.8548 -1.7522
H -0.4674 4.8312 -0.4622
C -1.3872 -3.3528 1.6231
O 1.6990 3.4579 -0.6913
H -0.1856 -3.0697 3.4080
C 1.1693 -0.4860 -0.9755
O -1.3757 -2.8046 0.3758
C 1.3758 0.8263 -0.9686
H 2.0472 -1.1164 -1.0046
H -2.1394 -4.0982 1.8003
H -1.0709 3.8514 -1.8129
C 0.2680 -1.8646 1.5537
C -0.4061 -2.8184 2.3862
C -0.3598 -1.8964 0.3514
H 1.1020 -1.2367 1.8116
C 0.5861 3.0219 -0.7903
H 2.3450 1.2972 -0.9958
C -0.6783 3.8225 -0.7977

**CCN1C[C@H](O[C@H](N)S(C)(=O)=O)[C@]2(C(N)=O)C[C@@H](OC)[C@H]2C1, C13H25N3O5S**

Vibrational wavenumbers, cm⁻¹: 12, 36, 52, 65, 71, 78, 83, 106, 109, 135, 144, 164, 171, 186, 207, 218, 227, 232, 246, 275, 286, 297, 316, 330, 334, 348, 360, 385, 404, 433, 464, 475, 490, 513, 534, 546, 557, 591, 611, 631, 708, 726, 770, 781, 795, 803, 815, 842, 870, 879, 907, 927, 948, 960, 970, 988, 994, 1021, 1034, 1048, 1056, 1086, 1096, 1098, 1111, 1151, 1161, 1171, 1172, 1181, 1185, 1190, 1195, 1203, 1212, 1242, 1246, 1251, 1259, 1284, 1289, 1300, 1305, 1332, 1345, 1349, 1364, 1372, 1382, 1384, 1389, 1398, 1406, 1417, 1432, 1444, 1457, 1461, 1474, 1485, 1490, 1500, 1500, 1507, 1513, 1518, 1527, 1612, 1656, 1733, 2989, 2998, 3005, 3021, 3029, 3030, 3033, 3034, 3044, 3064, 3073, 3073, 3082, 3095, 3109, 3120, 3124, 3142, 3165, 3172, 3190, 3386, 3486, 3584, 3684
Zero-point energy: 250.4 kcal/mol
Entropy at 298.15 K (vibrations below 60 cm^-1 counted as 60): 671.6 J/(mol K)
Rotational constants (GHz): 0.353, 0.184, 0.143

47
CCN1C[C@H](O[C@H](N)S(C)(=O)=O)[C@]2(C(N)=O)C[C@@H](OC)[C@H]2C1
H 1.4673 0.6614 3.0954
H -1.7265 -1.0678 2.4461
C -2.1406 -2.9465 0.3558
H -1.0375 2.7747 4.5305
H -0.4364 -2.2605 2.2072
H -2.6906 -0.1678 0.5123
H 0.7221 2.6054 4.3460
H 3.7110 2.9822 -2.6932
C 0.5902 0.8524 2.4698
C 2.7751 2.5172 -2.3917
H 0.3794 -1.9047 -0.5902
C -0.2653 0.1281 -0.8654
H -3.6280 1.3321 0.6805
H -2.8106 -3.0238 1.2146
H 2.7543 2.3317 -1.3233
H 1.9321 3.1272 -2.7057
C -0.5816 -1.3848 -0.6856
H 0.3407 0.9122 -3.2634
O 2.6540 1.2296 -4.6578
H 0.9222 -1.0234 -4.3504
N -1.4877 -1.6430 0.4402
C 0.0850 -0.2727 1.5658
H 1.7967 -1.6008 -3.0843
O -1.6259 2.7834 0.7767
H -0.2509 3.3690 3.0567
C -0.9177 -1.3734 1.7803
H 0.9933 -0.7257 1.1584
C -0.2991 0.7894 0.5181
H 0.6522 2.7230 1.1536
O -0.4785 1.3184 3.2516
C -1.6217 1.5652 0.6871
H -2.7665 -2.9464 -0.5390
H 1.7998 1.4069 0.7320
S 2.7124 0.9758 -3.2451
C -0.2372 2.5897 3.8200
O 1.0412 0.2986 -1.4180
H -0.5876 -4.1458 -0.5760
C 0.8248 1.6524 1.1468
H -1.0567 -1.7677 -1.5868
H -0.5558 -4.1888 1.1876
N 0.9795 -1.0564 -3.3402
O 3.7252 0.1070 -2.7175
N -2.7556 0.8399 0.6230
H -0.9895 0.5905 -1.5422
C -1.2101 -4.1548 0.3177
C 1.0949 0.2644 -2.8051
H -1.7961 -5.0730 0.3069